**Conformers of OCc1cc(O)on1 (computed, isolated molecules, atoms numbered as in the SMILES, hydrogens last, ±0.4 kJ/mol)**

conformer	shape	ΔE (kJ/mol)
1	H9-O1-C2-C3 -6°; O1-C2-C3-C4 -177°; C4-C5-O6-H13 180°; hydrogen bond O1-H···N8 2.09 Å	0.0
2	H9-O1-C2-C3 -64°; O1-C2-C3-C4 -57°; C4-C5-O6-H13 0°	5.0
3	H9-O1-C2-C3 -178°; O1-C2-C3-C4 3°; C4-C5-O6-H13 -179°	6.2
4	H9-O1-C2-C3 -179°; O1-C2-C3-C4 0°; C4-C5-O6-H13 0°	11.5